Computed conformers (isolated molecules, atoms numbered as in the SMILES, hydrogens last, ±0.4 kJ/mol)

Fc1ccn(/C=N/c2nc(/C=C\N3CCCCCCC3)n[nH]2)n1

conformer,shape,relative energy (kJ/mol)
1,C4-N5-C6-N7 0°; C6-N7-C8-N9 2°; N9-C10-C11-C12 25°; C11-C12-N13-C14 -163°,0.0
2,C4-N5-C6-N7 1°; C6-N7-C8-N9 3°; N9-C10-C11-C12 -151°; C11-C12-N13-C14 177°,3.5
3,C4-N5-C6-N7 -2°; C6-N7-C8-N9 -4°; N9-C10-C11-C12 156°; C11-C12-N13-C14 -15°,4.0
4,C4-N5-C6-N7 -1°; C6-N7-C8-N9 1°; N9-C10-C11-C12 24°; C11-C12-N13-C14 16°,12.5
5,C4-N5-C6-N7 -178°; C6-N7-C8-N9 5°; N9-C10-C11-C12 27°; C11-C12-N13-C14 -163°,15.6

Fc1ccn(/C=N\c2nc(/C=C/N3CCCCCCC3)n[nH]2)n1

conformer,shape,relative energy (kJ/mol)
1,C4-N5-C6-N7 1°; C6-N7-C8-N9 16°; N9-C10-C11-C12 3°; C11-C12-N13-C14 178°,0.0
2,C4-N5-C6-N7 2°; C6-N7-C8-N9 18°; N9-C10-C11-C12 3°; C11-C12-N13-C14 2°,2.7
3,C4-N5-C6-N7 -1°; C6-N7-C8-N9 20°; N9-C10-C11-C12 5°; C11-C12-N13-C14 1°,3.1
4,C4-N5-C6-N7 -2°; C6-N7-C8-N9 1°; N9-C10-C11-C12 -175°; C11-C12-N13-C14 3°,5.6